Electron affinities of radicals (computed, gas phase, 298.15 K, machine-learned potential, ±2 kJ/mol)

radical                                  anion                                     electron affinity (kJ/mol)
CP(C)c1ccc(OC23CCCCC2CC([N]O)CN3CN)cc1   CP(C)c1ccc(OC23CCCCC2CC([N-]O)CN3CN)cc1   89.5
CP(C)c1ccc(OC23CCCCC2CC(N[O])CN3CN)cc1   CP(C)c1ccc(OC23CCCCC2CC(N[O-])CN3CN)cc1   117.4
CP(C)c1ccc(OC23CCCCC2CC(NO)CN3C[NH])cc1  CP(C)c1ccc(OC23CCCCC2CC(NO)CN3C[NH-])cc1  126.1
CC1CCC[N]1                               CC1CCC[N-]1                               71.8
C=C(C)C1[N]C1OC                          C=C(C)C1[N-]C1OC                          154.1
[CH2]C(=O)Oc1cc(C=C)no1                  C=Cc1cc(OC([CH2-])=O)on1                  255.8
[CH2]C(=O)OCC#CCO                        [CH2-]C(=O)OCC#CCO                        204.3
CC(=O)OCC#CC[O]                          CC(=O)OCC#CC[O-]                          217.8
C=CCCCCC[S]                              C=CCCCCC[S-]                              199.3